Electron affinities of radicals, computed (isolated molecules, 298.15 K, ±0.4 kcal/mol)

{"radical": "C[CH]C(=O)N(C)CO", "anion": "C[CH-]C(=O)N(C)CO", "electron_affinity_kcal_per_mol": 39.8}
{"radical": "N#C[CH]OC(=O)O", "anion": "N#C[CH-]OC(=O)O", "electron_affinity_kcal_per_mol": 43.1}
{"radical": "Fc1nc([S])cs1", "anion": "Fc1nc([S-])cs1", "electron_affinity_kcal_per_mol": 59.5}
{"radical": "CCC(=O)N(C)C[O]", "anion": "CCC(=O)N(C)C[O-]", "electron_affinity_kcal_per_mol": 59.9}
{"radical": "N#CCOC([O])=O", "anion": "N#CCOC(=O)[O-]", "electron_affinity_kcal_per_mol": 100.6}